A distorted molecule, computed positions (pm) and forces (nN, ±0.014). Atoms in the order of the SMILES, hydrogens last

## CS(=O)(=O)[C@H]1N[C@@H]1Oc1ccccc1

Energy above the relaxed shape: 396 zJ

atom  x (pm)  y (pm)  z (pm)  Fx (nN)  Fy (nN)  Fz (nN)
C1    285.8   -210.1  -211.6  0.099    -0.639   0.411
S2    119.8   -156.0  -186.9  -4.410   -6.355   6.357
O3    62.8    -125.4  -315.2  -0.544   -0.130   -0.553
O4    35.4    -276.3  -72.5   5.287    7.342    -6.740
C5    137.2   -2.6    -102.3  -0.083   -0.022   0.817
N6    144.1   121.5   -180.2  0.035    -0.273   -0.282
C7    21.8    90.0    -111.8  -0.168   0.126    0.226
O8    -5.9    174.7   -6.7    0.184    -0.056   -0.243
C9    -89.2   125.4   91.1    -0.188   -0.059   0.233
C10   -127.7  -7.9    100.3   0.015    0.056    -0.075
C11   -211.2  -46.6   205.0   -0.002   0.026    0.020
C12   -255.2  45.5    299.0   -0.040   -0.001   0.033
C13   -215.4  178.6   288.3   0.041    -0.022   -0.045
C14   -132.6  218.9   184.7   0.016    -0.006   -0.030
H15   331.7   -228.1  -114.7  -0.061   -0.033   -0.013
H16   339.7   -134.6  -268.0  -0.178   0.194    -0.031
H17   279.0   -302.7  -268.3  -0.016   -0.012   0.058
H18   195.7   -6.1    -11.3   -0.059   -0.121   -0.076
H19   132.6   99.9    -279.0  0.008    0.110    -0.028
H20   -64.1   59.1    -170.3  -0.010   -0.043   -0.014
H21   -93.6   -81.9   29.4    0.043    -0.132   -0.011
H22   -241.1  -150.2  212.4   0.019    -0.008   -0.025
H23   -319.8  14.4    379.8   0.022    0.002    -0.030
H24   -249.0  251.2   360.8   -0.015   0.034    0.032
H25   -100.7  321.6   174.5   0.004    0.020    0.005